Conformers of N=C(CN)CC1CC1 (computed, isolated molecules, atoms numbered as in the SMILES, hydrogens last, from a machine-learned potential, ±0.1 kcal/mol)

conformer: shape, relative energy (kcal/mol)
- 1: N1-C2-C3-N4 9°; C2-C3-N4-H12 -162°; N1-C2-C5-C6 118°; C2-C5-C6-C7 -75°; hydrogen bond N1-H···N4 2.22 Å, 0.00
- 2: N1-C2-C3-N4 9°; C2-C3-N4-H12 81°; N1-C2-C5-C6 -101°; C2-C5-C6-C7 -91°; hydrogen bond N1-H···N4 2.22 Å, 0.12
- 3: N1-C2-C3-N4 -12°; C2-C3-N4-H12 -79°; N1-C2-C5-C6 85°; C2-C5-C6-C7 19°; hydrogen bond N1-H···N4 2.22 Å, 0.78
- 4: N1-C2-C3-N4 5°; C2-C3-N4-H12 -159°; N1-C2-C5-C6 -51°; C2-C5-C6-C7 -156°; hydrogen bond N1-H···N4 2.22 Å, 0.91